Reaction enthalpies from bond strengths (computed, isolated molecules, 298.15 K, bond dissociation enthalpies in kJ/mol, ±2 kJ/mol)

COc1c[nH]c2cc(F)ccc12 + chloromethane, CCl -> methane, C + COc1c[nH]c2c(Cl)c(F)ccc12
Broken: H-C in COc1c[nH]c2cc(F)ccc12 486.7, C-Cl in chloromethane, CCl 349.7
Formed: H-C in methane, C 438.0, C-Cl in COc1c[nH]c2c(Cl)c(F)ccc12 414.0
ΔH = 836.4 - 852.0 = -15.6 kJ/mol

NC(=O)c1ccnc(CO)n1 + hydrogen chloride, Cl -> NC(=O)c1ccnc(Cl)n1 + methanol, CO
Broken: C-C in NC(=O)c1ccnc(CO)n1 419.9, Cl-H in hydrogen chloride, Cl 431.1
Formed: C-Cl in NC(=O)c1ccnc(Cl)n1 391.6, C-H in methanol, CO 401.6
ΔH = 851.0 - 793.2 = 57.8 kJ/mol